Computed reaction enthalpies from bond strengths (isolated molecules, 298.15 K, bond dissociation enthalpies in kcal/mol, machine-learned potential, ±0.6 kcal/mol)

C#CCNc1cccc(C2CC2)c1 + CCl -> CCNc1cccc(C2CC2)c1 + C#CCl
Broken: C-C in C#CCNc1cccc(C2CC2)c1 113.9, C-Cl in CCl 83.6
Formed: C-C in CCNc1cccc(C2CC2)c1 81.1, C-Cl in C#CCl 109.6
ΔH = 197.5 - 190.7 = 6.8 kcal/mol

C#CCNc1cccc(CC)c1 + Cl -> CCc1cccc(Cl)c1 + C#CCN
Broken: C-N in C#CCNc1cccc(CC)c1 100.7, Cl-H in Cl 103.0
Formed: C-Cl in CCc1cccc(Cl)c1 97.0, N-H in C#CCN 101.4
ΔH = 203.7 - 198.4 = 5.3 kcal/mol